**Conformers, calculated (isolated molecules, atoms numbered as in the SMILES, hydrogens last, machine-learned potential, ±0.004 eV)**

COc1cnccc1F

{"conformer": "1", "shape": "C1-O2-C3-C4 1°", "delta_e_ev": 0.000}
{"conformer": "2", "shape": "C1-O2-C3-C4 -180°", "delta_e_ev": 0.089}

CS(=O)(=O)c1ccncc1-c1ccccc1

{"conformer": "1", "shape": "C1-S2-C5-C6 125°; C9-C10-C11-C12 -59°", "delta_e_ev": 0.000}
{"conformer": "2", "shape": "C1-S2-C5-C6 -19°; C9-C10-C11-C12 -121°", "delta_e_ev": 0.163}